## Calculated conformers of C=C[C@H](C#N)N/C=C/c1ccc(C)cc1 (isolated molecules, atoms numbered as in the SMILES, hydrogens last, ±0.4 kJ/mol)

conformer: shape | relative energy (kJ/mol)
1: C1-C2-C3-C4 4°; C2-C3-N6-C7 -171°; C3-N6-C7-C8 8°; C7-C8-C9-C10 157° | 0.00
2: C1-C2-C3-C4 3°; C2-C3-N6-C7 -168°; C3-N6-C7-C8 -140°; C7-C8-C9-C10 -161° | 3.74
3: C1-C2-C3-C4 140°; C2-C3-N6-C7 -171°; C3-N6-C7-C8 8°; C7-C8-C9-C10 154° | 5.12
4: C1-C2-C3-C4 0°; C2-C3-N6-C7 64°; C3-N6-C7-C8 144°; C7-C8-C9-C10 -16° | 5.52
5: C1-C2-C3-C4 -12°; C2-C3-N6-C7 70°; C3-N6-C7-C8 -9°; C7-C8-C9-C10 -157° | 7.41